Vibrations, computed (isolated molecules, harmonic)

C=C[C@H](CCl)OC/C=C\Br, C7H10BrClO

Harmonic vibrations (cm^-1): 13, 42, 62, 86, 115, 131, 200, 252, 281, 332, 347, 420, 463, 496, 571, 676, 695, 727, 797, 850, 943, 953, 957, 983, 1012, 1014, 1064, 1101, 1116, 1152, 1225, 1237, 1281, 1305, 1318, 1332, 1354, 1376, 1401, 1468, 1494, 1503, 1670, 1696, 3024, 3053, 3095, 3107, 3143, 3154, 3156, 3163, 3227, 3238
Zero-point energy: 412 kJ/mol
Entropy at 298.15 K (vibrations below 60 cm^-1 counted as 60): 462.0 J/(mol K)
Rotational constants (GHz): 1.345, 0.351, 0.324

C=C[C@H](CCl)OC/C=C\C(=C)C, C10H15ClO

Harmonic vibrations (cm^-1): 23, 27, 56, 74, 89, 123, 154, 202, 240, 282, 296, 310, 329, 342, 396, 437, 459, 506, 559, 682, 698, 708, 789, 798, 809, 849, 915, 943, 956, 970, 996, 1008, 1018, 1023, 1030, 1070, 1088, 1101, 1120, 1153, 1232, 1261, 1280, 1306, 1317, 1350, 1357, 1372, 1381, 1406, 1435, 1466, 1471, 1489, 1493, 1506, 1515, 1650, 1694, 1695, 3023, 3038, 3065, 3096, 3107, 3125, 3130, 3138, 3140, 3147, 3150, 3155, 3165, 3234, 3238
Zero-point energy: 600 kJ/mol
Entropy at 298.15 K (vibrations below 60 cm^-1 counted as 60): 493.5 J/(mol K)
Rotational constants (GHz): 1.379, 0.371, 0.352